Torsional energies, computed (gas phase, the rest relaxed at each angle, atoms numbered as in the SMILES, hydrogens last, from a machine-learned potential, ±0.1 kcal/mol)

COCc1ccccn1

{"c1_o2_c3_c4_angle_degrees": 0, "relative_energy_kcal_per_mol": 6.3}
{"c1_o2_c3_c4_angle_degrees": 30, "relative_energy_kcal_per_mol": 4.1}
{"c1_o2_c3_c4_angle_degrees": 60, "relative_energy_kcal_per_mol": 1.0}
{"c1_o2_c3_c4_angle_degrees": 90, "relative_energy_kcal_per_mol": 0.8}
{"c1_o2_c3_c4_angle_degrees": 120, "relative_energy_kcal_per_mol": 2.1}
{"c1_o2_c3_c4_angle_degrees": 150, "relative_energy_kcal_per_mol": 1.1}
{"c1_o2_c3_c4_angle_degrees": 180, "relative_energy_kcal_per_mol": 0.0}
{"c1_o2_c3_c4_angle_degrees": 210, "relative_energy_kcal_per_mol": 1.1}
{"c1_o2_c3_c4_angle_degrees": 240, "relative_energy_kcal_per_mol": 2.1}
{"c1_o2_c3_c4_angle_degrees": 270, "relative_energy_kcal_per_mol": 0.8}
{"c1_o2_c3_c4_angle_degrees": 300, "relative_energy_kcal_per_mol": 1.0}
{"c1_o2_c3_c4_angle_degrees": 330, "relative_energy_kcal_per_mol": 4.1}

CC[C@@H](Cl)OC

{"c2_c3_o5_c6_angle_degrees": 0, "relative_energy_kcal_per_mol": 7.4}
{"c2_c3_o5_c6_angle_degrees": 30, "relative_energy_kcal_per_mol": 7.7}
{"c2_c3_o5_c6_angle_degrees": 60, "relative_energy_kcal_per_mol": 5.7}
{"c2_c3_o5_c6_angle_degrees": 90, "relative_energy_kcal_per_mol": 4.8}
{"c2_c3_o5_c6_angle_degrees": 120, "relative_energy_kcal_per_mol": 4.1}
{"c2_c3_o5_c6_angle_degrees": 150, "relative_energy_kcal_per_mol": 1.1}
{"c2_c3_o5_c6_angle_degrees": 180, "relative_energy_kcal_per_mol": 0.2}
{"c2_c3_o5_c6_angle_degrees": 210, "relative_energy_kcal_per_mol": 4.1}
{"c2_c3_o5_c6_angle_degrees": 240, "relative_energy_kcal_per_mol": 6.9}
{"c2_c3_o5_c6_angle_degrees": 270, "relative_energy_kcal_per_mol": 4.4}
{"c2_c3_o5_c6_angle_degrees": 300, "relative_energy_kcal_per_mol": 1.9}
{"c2_c3_o5_c6_angle_degrees": 330, "relative_energy_kcal_per_mol": 3.5}

COc1ccc([C@@H]2COC2=O)cc1

{"c1_o2_c3_c4_angle_degrees": 0, "relative_energy_kcal_per_mol": 0.0}
{"c1_o2_c3_c4_angle_degrees": 30, "relative_energy_kcal_per_mol": 1.1}
{"c1_o2_c3_c4_angle_degrees": 60, "relative_energy_kcal_per_mol": 2.9}
{"c1_o2_c3_c4_angle_degrees": 90, "relative_energy_kcal_per_mol": 3.3}
{"c1_o2_c3_c4_angle_degrees": 120, "relative_energy_kcal_per_mol": 3.1}
{"c1_o2_c3_c4_angle_degrees": 150, "relative_energy_kcal_per_mol": 1.4}
{"c1_o2_c3_c4_angle_degrees": 180, "relative_energy_kcal_per_mol": 0.2}
{"c1_o2_c3_c4_angle_degrees": 210, "relative_energy_kcal_per_mol": 1.4}
{"c1_o2_c3_c4_angle_degrees": 240, "relative_energy_kcal_per_mol": 3.0}
{"c1_o2_c3_c4_angle_degrees": 270, "relative_energy_kcal_per_mol": 3.3}
{"c1_o2_c3_c4_angle_degrees": 300, "relative_energy_kcal_per_mol": 2.8}
{"c1_o2_c3_c4_angle_degrees": 330, "relative_energy_kcal_per_mol": 1.1}

CN(C)[C@@H]1C=CCC1

{"c1_n2_c4_c5_angle_degrees": 0, "relative_energy_kcal_per_mol": 8.2}
{"c1_n2_c4_c5_angle_degrees": 30, "relative_energy_kcal_per_mol": 2.9}
{"c1_n2_c4_c5_angle_degrees": 60, "relative_energy_kcal_per_mol": 0.0}
{"c1_n2_c4_c5_angle_degrees": 90, "relative_energy_kcal_per_mol": 2.7}
{"c1_n2_c4_c5_angle_degrees": 120, "relative_energy_kcal_per_mol": 5.7}
{"c1_n2_c4_c5_angle_degrees": 150, "relative_energy_kcal_per_mol": 2.2}
{"c1_n2_c4_c5_angle_degrees": 180, "relative_energy_kcal_per_mol": 0.1}
{"c1_n2_c4_c5_angle_degrees": 210, "relative_energy_kcal_per_mol": 2.6}
{"c1_n2_c4_c5_angle_degrees": 240, "relative_energy_kcal_per_mol": 3.8}
{"c1_n2_c4_c5_angle_degrees": 270, "relative_energy_kcal_per_mol": 1.0}
{"c1_n2_c4_c5_angle_degrees": 300, "relative_energy_kcal_per_mol": 1.6}
{"c1_n2_c4_c5_angle_degrees": 330, "relative_energy_kcal_per_mol": 5.8}